## Calculated enthalpies of homolysis (isolated molecules, 298.15 K, from a machine-learned potential, ±0.02 eV)

### CSCN=CCF

bond	radicals formed	enthalpy of homolysis (eV)
C-F	[CH2]C=NCSC + fluorine atom, [F]	4.282
C-H	CSCN=[C]CF + hydrogen atom, [H]	4.257
C-H	[CH2]SCN=CCF + hydrogen atom, [H]	4.108
C-C	[CH]=NCSC + [CH2]F	3.926
C-H	CSCN=C[CH]F + hydrogen atom, [H]	3.767
C-H	CS[CH]N=CCF + hydrogen atom, [H]	3.465
C-S	methyl radical, [CH3] + FCC=NC[S]	3.235
C-N	[CH2]SC + [N]=CCF	2.968
C-S	C[S] + [CH2]N=CCF	2.638

### C#CC1CCC(CC)C1

bond	radicals formed	enthalpy of homolysis (eV)
C-H	[C]#CC1CCC(CC)C1 + hydrogen atom, [H]	5.764
C-C	[C]#C + CCC1C[CH]CC1	5.260
C-H	C#CC1CCC(C[CH2])C1 + hydrogen atom, [H]	4.395
C-H	C#CC1CCC([CH]C)C1 + hydrogen atom, [H]	4.264
C-H	C#CC1[CH]C(CC)CC1 + hydrogen atom, [H]	4.259
C-H	C#CC1[CH]CC(CC)C1 + hydrogen atom, [H]	4.202
C-H	C#CC1C[CH]C(CC)C1 + hydrogen atom, [H]	4.177
C-H	C#CC1CC[C](CC)C1 + hydrogen atom, [H]	4.114
C-C	C#CC1CCC([CH2])C1 + methyl radical, [CH3]	3.871
C-C	C#CC1C[CH]CC1 + ethyl radical, [CH2]C	3.681
C-H	C#C[C]1CCC(CC)C1 + hydrogen atom, [H]	3.647

### CC#CCC(=NC)OC

bond	radicals formed	enthalpy of homolysis (eV)
C-C	methyl radical, [CH3] + [C]#CCC(=NC)OC	5.462
C-C	[C]#CC + [CH2]C(=NC)OC	5.019
C-H	[CH2]OC(CC#CC)=NC + hydrogen atom, [H]	4.294
C-O	CC#CC[C]=NC + methoxy radical, C[O]	4.162
C-H	[CH2]C#CCC(=NC)OC + hydrogen atom, [H]	3.951
C-H	[CH2]N=C(CC#CC)OC + hydrogen atom, [H]	3.873
C-H	CC#C[CH]C(=NC)OC + hydrogen atom, [H]	3.658
C-C	[CH2]C#CC + CN=[C]OC	3.487
C-N	CC#CCC(=[N])OC + methyl radical, [CH3]	3.443
C-O	CC#CCC([O])=NC + methyl radical, [CH3]	3.074